**Enthalpies of isomers (calculated, gas phase, 298.15 K)**

**C10H11F3N2O (±0.7 kcal/mol)**

{"isomer": "CN(CC(F)(F)F)C(=O)Cc1ccncc1", "enthalpy_above_the_lowest_of_these_kcal_per_mol": 15.9}
{"isomer": "NCC(=O)NCc1ccc(C(F)(F)F)cc1", "enthalpy_above_the_lowest_of_these_kcal_per_mol": 6.3}
{"isomer": "NCCC(=O)Nc1cccc(C(F)(F)F)c1", "enthalpy_above_the_lowest_of_these_kcal_per_mol": 3.7}
{"isomer": "Cc1nc(N)cc2c1C[C@H](OC(F)(F)F)C2", "enthalpy_above_the_lowest_of_these_kcal_per_mol": 2.8}
{"isomer": "Nc1ccc(CC(=O)NCC(F)(F)F)cc1", "enthalpy_above_the_lowest_of_these_kcal_per_mol": 0.0}

**C6H11NO3S (±0.2 kcal/mol)**

{"isomer": "CS(=O)(=O)CC(=O)/C=C\\CN", "enthalpy_above_the_lowest_of_these_kcal_per_mol": 2.3}
{"isomer": "CS(=O)(=O)CC(=O)/C=C/CN", "enthalpy_above_the_lowest_of_these_kcal_per_mol": 0.0}

**C5H10N2O3 (±0.2 kcal/mol)**

{"isomer": "C[C@H]1CO[C@@H](N[N+](=O)[O-])C1", "enthalpy_above_the_lowest_of_these_kcal_per_mol": 0.2}
{"isomer": "C[C@H]1CO[C@H](N[N+](=O)[O-])C1", "enthalpy_above_the_lowest_of_these_kcal_per_mol": 0.0}

**C4H10O3S2 (±0.4 kcal/mol)**

{"isomer": "C[S@](=O)CCS(C)(=O)=O", "enthalpy_above_the_lowest_of_these_kcal_per_mol": 18.2}
{"isomer": "C[S@](=O)C[C@H](O)[C@H](O)S", "enthalpy_above_the_lowest_of_these_kcal_per_mol": 12.9}
{"isomer": "CS[C@H](C)OS(C)(=O)=O", "enthalpy_above_the_lowest_of_these_kcal_per_mol": 0.0}